## Deprotonation enthalpies of O=C(O)N1CCCO1, calculated (isolated molecules, 298.15 K, machine-learned potential, ±0.02 eV)

ion formed: atom | deprotonation enthalpy (eV)
O=C([O-])N1CCCO1: O | 14.718